Electron affinities of radicals (calculated, isolated molecules, 298.15 K, from a machine-learned potential, ±0.02 eV)

radical	anion	electron affinity (eV)
CC(C)CCC[CH]C=O	CC(C)CCC[CH-]C=O	1.830
CC(C)CCCCC[O]	CC(C)CCCCC[O-]	1.968